## Electron affinities of radicals, computed (gas phase, 298.15 K, machine-learned potential, ±0.5 kcal/mol)

radical                     anion                        electron affinity (kcal/mol)
C=CCN(C)C(=O)[CH]C1CC1      C=CCN(C)C(=O)[CH-]C1CC1      32.0
C=CCN(C)C(=O)[CH]C=O        C=CCN(C)C(=O)[CH-]C=O        62.6
C=CCN(C)C(=O)[CH]CC         C=CCN(C)C(=O)[CH-]CC         35.4
C=CCN(C)C(=O)[CH]CN         C=CCN(C)C(=O)[CH-]CN         40.8
C=CCN(C)C(=O)CC[NH]         C=CCN(C)C(=O)CC[NH-]         25.8
C=CCN(C)C(=O)[CH]Cc1ccccc1  C=CCN(C)C(=O)[CH-]Cc1ccccc1  40.8
C=CCN(C)C(=O)[CH]F          C=CCN(C)C(=O)[CH-]F          36.3
C=CCN(C)C(=O)[CH]OC(C)=O    C=CCN(C)C(=O)[CH-]OC(C)=O    40.3
[CH2]C(=O)OCC(=O)N(C)CC=C   C=CCN(C)C(=O)COC([CH2-])=O   51.7
C=CCN(C)C(=O)[CH]SC         C=CCN(C)C(=O)[CH-]SC         39.2